**Reaction energies (computed, gas phase, 298.15 K, ±0.05 eV)**

reaction	type	reaction enthalpy (eV)
CS(=O)(=O)c1cc2ccccc2cc1Sc1cnncc1CN + ClCl → CS(=O)(=O)c1cc2ccccc2cc1Sc1cnncc1C(N)Cl + Cl	chlorination of a saturated carbon	-1.362
CS(=O)(=O)c1cc2ccccc2cc1Sc1cnncc1CN + ClCl → NCc1cnncc1Sc1cc2ccccc2cc1S(=O)(=O)CCl + Cl	chlorination of a saturated carbon	-0.956
CS(=O)(=O)c1cc2ccccc2cc1Sc1cnncc1CN + ClCl → CS(=O)(=O)c1c(Sc2cnncc2CN)cc2ccccc2c1Cl + Cl	chlorination of the aromatic ring	-0.789
CS(=O)(=O)c1cc2ccccc2cc1Sc1cnncc1CN + C → CN + Cc1cnncc1Sc1cc2ccccc2cc1S(C)(=O)=O	exchange of groups with methane	0.201
CS(=O)(=O)c1cc2ccccc2cc1Sc1cnncc1CN + O[N+](=O)[O-] → CS(=O)(=O)c1cc2ccccc2cc1Sc1cnnc([N+](=O)[O-])c1CN + O	nitration of the aromatic ring with nitric acid	-1.072
CS(=O)(=O)c1cc2ccccc2cc1Sc1cnncc1CN + O[N+](=O)[O-] → CS(=O)(=O)c1c(Sc2cnncc2CN)cc2ccccc2c1[N+](=O)[O-] + O	nitration of the aromatic ring with nitric acid	-0.724
CS(=O)(=O)c1cc2ccccc2cc1Sc1cnncc1CN + OO → CS(=O)(=O)c1cc2ccccc2cc1S(=O)c1cnncc1CN + O	oxidation of the sulfur atom with hydrogen peroxide	-2.001
CS(=O)(=O)c1cc2ccccc2cc1Sc1cnncc1CN + ClCl → CS(=O)(=O)c1cc2ccccc2cc1Sc1cnnc(Cl)c1CN + Cl	chlorination of the aromatic ring	-1.303